**Effects of one substituent (calculated, gas phase, 298.15 K, ±0.02 eV)**

Bond dissociation enthalpy

substituent	molecule	product	bond dissociation enthalpy (eV)
bromo	CSN1CCC(Br)CC1	CSN1C[CH]C(Br)CC1 + [H]	4.211
trifluoromethyl	CSN1CCC(C(F)(F)F)CC1	CSN1C[CH]C(C(F)(F)F)CC1 + [H]	4.248
phenyl	CSN1CCC(c2ccccc2)CC1	CSN1C[CH]C(c2ccccc2)CC1 + [H]	4.273
amino	CSN1CCC(N)CC1	CSN1C[CH]C(N)CC1 + [H]	4.290
chloro	CSN1CCC(Cl)CC1	CSN1C[CH]C(Cl)CC1 + [H]	4.311
aminomethyl	CSN1CCC(CN)CC1	CSN1C[CH]C(CN)CC1 + [H]	4.353
H	CSN1CCCCC1	CSN1C[CH]CCC1 + [H]	4.354
ethyl	CCC1CCN(SC)CC1	CCC1[CH]CN(SC)CC1 + [H]	4.362
hydroxymethyl	CSN1CCC(CO)CC1	CSN1C[CH]C(CO)CC1 + [H]	4.365
methyl	CSN1CCC(C)CC1	CSN1C[CH]C(C)CC1 + [H]	4.366
benzyl	CSN1CCC(Cc2ccccc2)CC1	CSN1C[CH]C(Cc2ccccc2)CC1 + [H]	4.367
vinyl	C=CC1CCN(SC)CC1	C=CC1[CH]CN(SC)CC1 + [H]	4.372
acetamido	CSN1CCC(NC(C)=O)CC1	CSN1C[CH]C(NC(C)=O)CC1 + [H]	4.376
formyl	CSN1CCC(C=O)CC1	CSN1C[CH]C(C=O)CC1 + [H]	4.384
methoxy	COC1CCN(SC)CC1	COC1[CH]CN(SC)CC1 + [H]	4.385
hydroxy	CSN1CCC(O)CC1	CSN1C[CH]C(O)CC1 + [H]	4.388
fluoro	CSN1CCC(F)CC1	CSN1C[CH]C(F)CC1 + [H]	4.402
cyano	CSN1CCC(C#N)CC1	CSN1C[CH]C(C#N)CC1 + [H]	4.403
ethynyl	C#CC1CCN(SC)CC1	C#CC1[CH]CN(SC)CC1 + [H]	4.409
acetoxy	CSN1CCC(OC(C)=O)CC1	CSN1C[CH]C(OC(C)=O)CC1 + [H]	4.424

Proton affinity

substituent	molecule	product	proton affinity (eV)
cyano	CC(C)c1ccc2ccc(C#N)nc2c1	CC(C)c1ccc2ccc(C#N)[nH+]c2c1	9.482
nitro	CC(C)c1ccc2ccc([N+](=O)[O-])nc2c1	CC(C)c1ccc2ccc([N+](=O)[O-])[nH+]c2c1	9.484
fluoro	CC(C)c1ccc2ccc(F)nc2c1	CC(C)c1ccc2ccc(F)[nH+]c2c1	9.577
methylsulfonyl	CC(C)c1ccc2ccc(S(C)(=O)=O)nc2c1	CC(C)c1ccc2ccc(S(C)(=O)=O)[nH+]c2c1	9.719
chloro	CC(C)c1ccc2ccc(Cl)nc2c1	CC(C)c1ccc2ccc(Cl)[nH+]c2c1	9.740
bromo	CC(C)c1ccc2ccc(Br)nc2c1	CC(C)c1ccc2ccc(Br)[nH+]c2c1	9.767
carboxy	CC(C)c1ccc2ccc(C(=O)O)nc2c1	CC(C)c1ccc2ccc(C(=O)O)[nH+]c2c1	9.834
mercapto	CC(C)c1ccc2ccc(S)nc2c1	CC(C)c1ccc2ccc(S)[nH+]c2c1	9.902
carbamoyl	CC(C)c1ccc2ccc(C(N)=O)nc2c1	CC(C)c1ccc2ccc(C(N)=O)[nH+]c2c1	9.902
methoxy	COc1ccc2ccc(C(C)C)cc2n1	COc1ccc2ccc(C(C)C)cc2[nH+]1	9.985
H	CC(C)c1ccc2cccnc2c1	CC(C)c1ccc2ccc[nH+]c2c1	10.020
methylthio	CSc1ccc2ccc(C(C)C)cc2n1	CSc1ccc2ccc(C(C)C)cc2[nH+]1	10.022
ethynyl	C#Cc1ccc2ccc(C(C)C)cc2n1	C#Cc1ccc2ccc(C(C)C)cc2[nH+]1	10.028
methoxycarbonyl	COC(=O)c1ccc2ccc(C(C)C)cc2n1	COC(=O)c1ccc2ccc(C(C)C)cc2[nH+]1	10.135
amino	CC(C)c1ccc2ccc(N)nc2c1	CC(C)c1ccc2ccc(N)[nH+]c2c1	10.177
cyclopropyl	CC(C)c1ccc2ccc(C3CC3)nc2c1	CC(C)c1ccc2ccc(C3CC3)[nH+]c2c1	10.210
ethyl	CCc1ccc2ccc(C(C)C)cc2n1	CCc1ccc2ccc(C(C)C)cc2[nH+]1	10.227
isopropyl	CC(C)c1ccc2ccc(C(C)C)nc2c1	CC(C)c1ccc2ccc(C(C)C)[nH+]c2c1	10.230
tert-butyl	CC(C)c1ccc2ccc(C(C)(C)C)nc2c1	CC(C)c1ccc2ccc(C(C)(C)C)[nH+]c2c1	10.296
aminomethyl	CC(C)c1ccc2ccc(CN)nc2c1	CC(C)c1ccc2ccc(CN)[nH+]c2c1	10.453

substituent	molecule	product	proton affinity (eV)
nitro	O=[N+]([O-])CS(=O)(=O)NCCO	O=[N+]([O-])CS(=O)(=[OH+])NCCO	8.369
methylsulfonyl	CS(=O)(=O)CS(=O)(=O)NCCO	CS(=O)(=O)CS(=O)(=[OH+])NCCO	8.592
cyano	N#CCS(=O)(=O)NCCO	N#CCS(=O)(=[OH+])NCCO	8.598
fluoro	O=S(=O)(CF)NCCO	O=S(=[OH+])(CF)NCCO	8.647
formyl	O=CCS(=O)(=O)NCCO	O=CCS(=O)(=[OH+])NCCO	8.803
acetoxy	CC(=O)OCS(=O)(=O)NCCO	CC(=O)OCS(=O)(=[OH+])NCCO	8.840
acetyl	CC(=O)CS(=O)(=O)NCCO	CC(=O)CS(=O)(=[OH+])NCCO	8.874
vinyl	C=CCS(=O)(=O)NCCO	C=CCS(=O)(=[OH+])NCCO	8.881
ethynyl	C#CCS(=O)(=O)NCCO	C#CCS(=O)(=[OH+])NCCO	8.893
H	CS(=O)(=O)NCCO	CS(=O)(=[OH+])NCCO	8.917
methoxycarbonyl	COC(=O)CS(=O)(=O)NCCO	COC(=O)CS(=O)(=[OH+])NCCO	8.945
methylthio	CSCS(=O)(=O)NCCO	CSCS(=O)(=[OH+])NCCO	8.965
amino	NCS(=O)(=O)NCCO	NCS(=O)(=[OH+])NCCO	9.019
ethyl	CCCS(=O)(=O)NCCO	CCCS(=O)(=[OH+])NCCO	9.039
dimethylamino	CN(C)CS(=O)(=O)NCCO	CN(C)CS(=O)(=[OH+])NCCO	9.039
isopropyl	CC(C)CS(=O)(=O)NCCO	CC(C)CS(=O)(=[OH+])NCCO	9.056
cyclopropyl	O=S(=O)(CC1CC1)NCCO	O=S(=[OH+])(CC1CC1)NCCO	9.073
hydroxymethyl	O=S(=O)(CCO)NCCO	O=S(=[OH+])(CCO)NCCO	9.078
tert-butyl	CC(C)(C)CS(=O)(=O)NCCO	CC(C)(C)CS(=O)(=[OH+])NCCO	9.102
phenyl	O=S(=O)(Cc1ccccc1)NCCO	O=S(=[OH+])(Cc1ccccc1)NCCO	9.102